Geometry, calculated (gas phase, Å, at the energy minimum):

22
C10H9NO2
H -0.974 -0.538 1.703
H -0.277 4.152 0.030
C -0.655 -2.285 0.497
C 0.754 2.376 -0.632
H 0.251 2.292 -1.598
C -1.024 -4.491 0.444
C -0.370 -4.103 -0.680
O -0.136 -2.767 -0.669
H 1.775 2.025 -0.793
O -0.403 1.862 1.386
C 1.388 4.708 -1.101
H 1.261 3.892 0.817
H -1.693 -3.211 2.171
C 0.028 0.022 -0.042
C -0.550 -0.882 0.768
C 0.073 1.445 0.347
C 0.745 3.816 -0.138
H 0.466 -0.272 -0.986
C -1.211 -3.306 1.214
H -0.016 -4.633 -1.544
H -1.332 -5.491 0.689
N 1.901 5.389 -1.882

Structure: N#CCCC(=O)/C=C/c1ccco1